Conformers of CCC[C@H](O)COS(C)(=O)=O, calculated (isolated molecules, atoms numbered as in the SMILES, hydrogens last, machine-learned potential, ±0.4 kJ/mol)

conformer: shape | energy above the lowest (kJ/mol)
1: C1-C2-C3-C4 -63°; C2-C3-C4-O5 -55°; C3-C4-O5-H20 -177°; C3-C4-C6-O7 -167°; C4-C6-O7-S8 -92°; hydrogen bond O5-H···O10 1.98 Å | 0.00
2: C1-C2-C3-C4 174°; C2-C3-C4-O5 -176°; C3-C4-O5-H20 164°; C3-C4-C6-O7 169°; C4-C6-O7-S8 59°; hydrogen bond O5-H···O11 2.16 Å | 1.24
3: C1-C2-C3-C4 -174°; C2-C3-C4-O5 63°; C3-C4-O5-H20 -180°; C3-C4-C6-O7 -163°; C4-C6-O7-S8 -93°; hydrogen bond O5-H···O11 1.98 Å | 2.09
4: C1-C2-C3-C4 -64°; C2-C3-C4-O5 -55°; C3-C4-O5-H20 -84°; C3-C4-C6-O7 -177°; C4-C6-O7-S8 -90°; hydrogen bond O5-H···O10 2.17 Å | 2.48
5: C1-C2-C3-C4 178°; C2-C3-C4-O5 -63°; C3-C4-O5-H20 -175°; C3-C4-C6-O7 180°; C4-C6-O7-S8 176° | 4.65